# Electron affinities of radicals, calculated (isolated molecules, 298.15 K, ±2 kJ/mol)

{"radical": "C=CC[N]c1cccc(OC)c1", "anion": "C=CC[N-]c1cccc(OC)c1", "electron_affinity_kj_per_mol": 172.4}
{"radical": "CCc1cc(CC[O])on1", "anion": "CCc1cc(CC[O-])on1", "electron_affinity_kj_per_mol": 226.3}
{"radical": "CSc1cccc([S])n1", "anion": "CSc1cccc([S-])n1", "electron_affinity_kj_per_mol": 260.0}
{"radical": "CSC1CCC(C(=O)c2nnc3c(Br)cnnc3n2)C(F)[N]1", "anion": "CSC1CCC(C(=O)c2nnc3c(Br)cnnc3n2)C(F)[N-]1", "electron_affinity_kj_per_mol": 261.6}
{"radical": "[CH2]C(=O)Oc1cc(C=O)n[nH]1", "anion": "[CH2-]C(=O)Oc1cc(C=O)n[nH]1", "electron_affinity_kj_per_mol": 279.8}
{"radical": "CSC1CC[C](C(=O)c2nnc3c(Br)cnnc3n2)C(F)N1", "anion": "CSC1CC[C-](C(=O)c2nnc3c(Br)cnnc3n2)C(F)N1", "electron_affinity_kj_per_mol": 286.7}
{"radical": "CC(=O)OC1=CC(C=O)=N[N]1", "anion": "CC(=O)Oc1cc(C=O)n[n-]1", "electron_affinity_kj_per_mol": 367.0}